Bond dissociation enthalpies of CC(=O)OCC(C(=O)NCC(C)(C)C)C(C)(C)C (computed, gas phase, 298.15 K, from a machine-learned potential, ±3 kJ/mol)

bond: radicals formed | bond dissociation enthalpy (kJ/mol)
C-C: CC(=O)OC[CH]C(=O)NCC(C)(C)C + tert-butyl radical (C[C](C)C) | 342
C-C: [CH2]NC(=O)C(COC(C)=O)C(C)(C)C + tert-butyl radical (C[C](C)C) | 342
C-C: [CH2]OC(C)=O + CC(C)(C)[CH]C(=O)NCC(C)(C)C | 352
C-C: C[C](C)C(COC(C)=O)C(=O)NCC(C)(C)C + methyl radical ([CH3]) | 360
C-C: CC(=O)OC[CH]C(C)(C)C + CC(C)(C)CN[C]=O | 365
C-C: C[C](C)CNC(=O)C(COC(C)=O)C(C)(C)C + methyl radical ([CH3]) | 373
C-O: CC([O])=O + [CH2]C(C(=O)NCC(C)(C)C)C(C)(C)C | 375
C-H: CC(=O)OC[C](C(=O)NCC(C)(C)C)C(C)(C)C + hydrogen atom ([H]) | 391
C-H: CC(=O)OCC(C(=O)N[CH]C(C)(C)C)C(C)(C)C + hydrogen atom ([H]) | 394
C-C: methyl radical ([CH3]) + CC(C)(C)CNC(=O)C(CO[C]=O)C(C)(C)C | 395
C-H: CC(=O)O[CH]C(C(=O)NCC(C)(C)C)C(C)(C)C + hydrogen atom ([H]) | 411
C-H: [CH2]C(=O)OCC(C(=O)NCC(C)(C)C)C(C)(C)C + hydrogen atom ([H]) | 413
C-N: CC(=O)OCC([C]=O)C(C)(C)C + CC(C)(C)C[NH] | 413
C-N: CC(=O)OCC(C([NH])=O)C(C)(C)C + [CH2]C(C)(C)C | 415
C-O: acetyl radical (C[C]=O) + CC(C)(C)CNC(=O)C(C[O])C(C)(C)C | 420
C-H: [CH2]C(C)(C)C(COC(C)=O)C(=O)NCC(C)(C)C + hydrogen atom ([H]) | 427
C-H: [CH2]C(C)(C)CNC(=O)C(COC(C)=O)C(C)(C)C + hydrogen atom ([H]) | 431
N-H: CC(=O)OCC(C(=O)[N]CC(C)(C)C)C(C)(C)C + hydrogen atom ([H]) | 451